Distorted molecules, calculated forces (eV/Å, ±0.009) and positions (Å). Atoms in the order of the SMILES, hydrogens last

**C=C(C)CCC#N**

Energy above the relaxed shape: 1.05 eV

atom Fx Fy Fz x y z
C1 4.52 -4.23 -1.36 1.19 1.31 0.16
C2 -0.77 2.04 2.37 0.86 0.01 -0.15
C3 1.05 -0.09 -2.52 1.82 -1.05 -0.45
C4 -0.98 4.10 -6.36 -0.55 -0.50 0.02
C5 2.24 1.58 -1.52 -1.61 0.60 0.35
C6 -2.33 -1.60 0.47 -2.95 0.14 0.30
N7 0.85 0.63 -0.23 -4.00 -0.36 0.35
H8 -1.87 -0.13 -0.30 2.32 1.52 0.19
H9 -2.39 2.32 0.91 0.60 2.05 0.48
H10 0.26 0.15 0.28 2.82 -0.67 -0.53
H11 -0.10 0.17 0.97 1.63 -1.44 -1.50
H12 -0.33 -0.30 0.59 1.83 -1.91 0.19
H13 0.01 0.42 2.29 -0.78 -0.88 -1.09
H14 -0.23 -3.82 3.05 -0.64 -1.27 0.62
H15 0.12 -1.29 0.65 -1.53 1.49 -0.36
H16 -0.05 0.03 0.69 -1.40 1.04 1.31

**CS(=O)(=O)[C@@H]1C=CCC[C@@H]1F**

Energy above the relaxed shape: 0.34 eV

atom Fx Fy Fz x y z
C1 0.51 -0.99 -0.62 -1.20 0.62 -2.34
S2 -2.20 2.73 2.09 0.51 0.92 -1.96
O3 0.19 -0.95 -0.23 0.66 2.36 -1.81
O4 1.72 -1.44 -1.89 1.30 0.19 -2.85
C5 -1.10 -0.49 -0.18 0.82 0.23 -0.32
C6 -0.22 0.40 0.83 0.55 -1.25 -0.28
C7 0.67 0.97 -1.05 0.04 -1.85 0.80
C8 -2.30 -0.38 0.05 -0.26 -1.11 2.05
C9 1.37 0.97 2.04 0.32 0.25 2.09
C10 0.30 2.30 -0.22 0.13 0.95 0.80
F11 -0.17 -0.37 -0.27 -1.25 1.09 0.58
H12 0.19 -0.27 0.59 -1.33 0.91 -3.40
H13 -0.31 0.28 0.42 -1.82 1.21 -1.70
H14 -0.04 0.75 -0.21 -1.38 -0.47 -2.20
H15 0.86 0.23 0.04 1.87 0.41 -0.24
H16 0.16 -0.74 -0.80 0.82 -1.77 -1.16
H17 -0.23 -0.97 0.20 -0.14 -2.89 0.73
H18 0.27 -0.34 0.68 0.02 -1.70 2.89
H19 0.87 -0.25 -0.02 -1.38 -1.00 2.12
H20 -0.67 0.08 -0.36 1.42 0.19 2.30
H21 0.22 -0.68 -1.12 -0.08 0.86 2.96
H22 -0.08 -0.84 0.04 0.49 2.01 0.83

**O=C(O)C[C@@H]1N[C@@H]1C(=O)O**

Energy above the relaxed shape: 1.76 eV

atom Fx Fy Fz x y z
O1 1.47 0.44 0.54 -0.60 1.26 1.63
C2 -1.71 -0.95 -0.62 -1.33 1.01 0.73
O3 -0.56 0.31 0.34 -2.67 1.06 0.90
C4 -1.47 5.20 -1.03 -0.98 0.42 -0.65
C5 0.22 -4.99 0.07 0.43 0.76 -0.99
N6 0.89 1.13 2.39 1.13 -0.20 -1.90
C7 3.47 8.41 -5.76 1.47 -0.23 -0.37
C8 -4.45 -9.89 6.77 1.17 -1.25 0.38
O9 2.79 3.03 -0.01 0.26 -2.14 0.18
O10 0.06 2.30 -3.25 1.87 -1.37 1.62
H11 0.55 -0.33 -1.01 -2.88 1.35 1.82
H12 1.38 -0.86 1.77 -1.70 0.92 -1.47
H13 -0.21 -2.75 0.08 -1.24 -0.56 -0.65
H14 0.56 1.64 0.00 0.72 1.75 -1.11
H15 -1.07 -0.79 -0.53 0.60 -1.04 -1.93
H16 -1.06 -0.51 -0.26 2.46 0.25 -0.15
H17 -0.85 -1.39 0.53 1.52 -2.11 2.05

**CC[C@@H](Cl)CC(C)C**

Energy above the relaxed shape: 9.54 eV

atom Fx Fy Fz x y z
C1 -4.26 0.93 13.61 2.28 1.91 -1.95
C2 -1.44 3.80 6.46 1.38 0.73 -1.88
C3 9.42 -10.16 -0.17 0.30 0.89 -0.37
Cl4 -4.60 8.57 1.08 -0.33 2.22 -0.03
C5 -1.84 1.86 -7.38 -0.47 -0.40 -0.17
C6 4.44 2.07 5.10 -1.34 -0.47 0.96
C7 9.02 5.00 -12.99 -0.27 -0.84 2.37
C8 -10.13 -3.46 2.62 -1.99 -1.66 0.80
H9 6.09 -0.29 -10.20 2.66 1.77 -2.74
H10 -0.35 0.34 -2.53 2.92 1.80 -0.95
H11 0.26 0.00 -1.12 1.71 2.82 -1.69
H12 -4.07 -0.39 -4.32 0.60 0.88 -2.44
H13 1.37 -3.67 0.00 1.86 -0.12 -1.73
H14 -0.53 0.46 -1.90 1.07 0.70 0.53
H15 1.72 -0.40 1.82 -1.32 -0.29 -1.12
H16 -0.45 1.64 1.70 0.04 -1.35 -0.61
H17 0.61 -1.90 -1.25 -1.88 0.50 1.32
H18 -7.55 -1.44 9.73 -0.86 -0.90 3.03
H19 -0.80 0.86 1.37 0.34 -1.68 1.92
H20 -1.95 -3.51 0.32 0.44 0.25 2.41
H21 1.57 0.50 -2.03 -2.67 -1.92 1.81
H22 2.47 -1.53 -0.39 -1.69 -2.61 0.55
H23 0.98 0.71 0.45 -2.89 -1.65 0.09

**NC(=O)CC(=O)OC(=O)CF**

Energy above the relaxed shape: 1.66 eV

atom Fx Fy Fz x y z
N1 -3.08 -3.55 3.70 1.11 1.74 -2.05
C2 4.78 2.70 -2.08 -0.06 0.99 -2.37
O3 -1.85 -0.55 -0.43 -0.38 1.07 -3.54
C4 -2.89 -0.84 1.82 -0.60 0.03 -1.42
C5 3.98 -0.32 3.21 -0.33 0.25 0.05
O6 -3.69 -1.22 -2.25 0.69 0.76 0.60
O7 0.29 0.53 -1.03 -1.23 -0.44 0.85
C8 0.45 0.97 0.51 -0.92 -0.69 2.19
O9 0.52 -0.63 -0.42 -1.67 -0.31 3.04
C10 -3.10 -0.47 -7.02 0.41 -1.43 2.49
F11 -0.34 1.28 2.58 0.79 -2.10 1.19
H12 0.33 1.21 -1.41 1.43 1.52 -1.08
H13 0.81 0.91 -0.87 1.46 2.33 -2.74
H14 -0.40 1.07 0.17 -0.27 -1.02 -1.66
H15 1.71 -0.46 -0.39 -1.75 0.10 -1.47
H16 3.09 2.55 1.00 1.11 -0.78 2.75
H17 -0.62 -3.18 2.92 0.21 -2.17 3.11

**C=C(CO/C=C\C(=O)OC)C(=O)OC**

Energy above the relaxed shape: 5.67 eV

atom Fx Fy Fz x y z
C1 -8.14 3.70 -5.20 -1.03 -1.61 0.04
C2 8.65 5.18 2.70 -0.01 -1.71 0.66
C3 -8.69 1.49 3.29 1.12 -0.55 0.70
O4 3.34 -2.77 1.20 0.39 0.68 0.08
C5 -2.91 -0.25 -1.58 1.32 1.66 0.20
C6 -4.40 -0.13 -3.07 1.11 2.78 -0.43
C7 1.74 6.13 0.71 -0.20 2.96 -1.26
O8 -2.68 -5.41 0.18 -1.24 2.49 -1.44
O9 5.79 -1.29 3.22 -0.33 4.37 -1.72
C10 -2.30 -3.36 -3.75 -1.40 4.68 -2.42
C11 -1.19 -7.85 -0.30 0.42 -2.80 1.33
O12 3.33 0.57 2.25 1.46 -3.03 1.79
O13 -1.01 2.14 -0.13 -0.42 -3.92 1.09
C14 1.26 7.21 6.89 -0.12 -5.15 1.68
H15 0.39 -0.59 -0.12 -1.32 -0.64 -0.40
H16 -1.24 -1.71 0.04 -1.77 -2.32 -0.02
H17 0.54 -0.36 -1.11 1.19 -0.27 1.79
H18 4.08 -0.87 -2.40 1.96 -0.88 0.30
H19 2.49 -0.86 2.12 2.15 1.58 0.77
H20 1.82 2.48 0.20 1.62 3.63 -0.27
H21 -0.14 -0.34 0.32 -2.37 4.66 -1.93
H22 0.29 3.22 -1.07 -1.22 5.60 -2.79
H23 -0.60 1.24 1.98 -1.42 3.99 -3.40
H24 6.02 -2.79 -2.84 0.67 -5.50 1.30
H25 -1.10 -0.85 -2.94 0.17 -4.95 2.87
H26 -5.36 -3.92 -0.60 -0.88 -5.72 1.53